Calculated positions (Å), a relaxed molecule. Atoms in no particular order

H1: at (-0.165, 0.829, -1.454)
C2: at (-1.934, -0.804, 0.683)
H3: at (-1.643, -1.846, 0.667)
H4: at (5.474, 1.069, -1.025)
C5: at (3.127, -1.818, -0.301)
C6: at (4.787, 0.258, -0.818)
H7: at (-0.594, 2.296, 0.766)
H8: at (-5.282, 2.274, 0.325)
H9: at (2.503, -2.676, -0.097)
C10: at (-5.138, 1.240, 0.632)
H11: at (-2.980, 2.903, 0.686)
C12: at (4.511, -1.920, -0.234)
H13: at (-5.576, 1.122, 1.623)
H14: at (-5.694, 0.600, -0.052)
O15: at (0.773, 0.627, -1.554)
H16: at (1.101, 0.634, 1.156)
O17: at (0.427, -1.619, -1.135)
H18: at (4.974, -2.862, 0.032)
H19: at (3.023, 1.431, -1.195)
C20: at (3.417, 0.466, -0.911)
H21: at (0.686, -1.743, -2.053)
C22: at (-0.945, 0.181, 0.727)
C23: at (-3.277, -0.459, 0.645)
C24: at (-1.345, 1.516, 0.725)
H25: at (-4.027, -1.238, 0.613)
H26: at (0.697, -1.074, 1.319)
C27: at (2.560, -0.598, -0.650)
C28: at (-2.694, 1.860, 0.683)
C29: at (-3.680, 0.878, 0.646)
C30: at (0.514, -0.177, 0.727)
N31: at (5.345, -0.909, -0.486)
C32: at (1.054, -0.439, -0.688)

SMILES: Cc1ccc(CC(O)(O)c2ccncc2)cc1